**Bonds broken and formed, calculated (isolated molecules, 298.15 K, bond dissociation enthalpies in kcal/mol, ±0.6 kcal/mol)**

CC(=O)OC1=CC(c2ccc(Cl)cc2)C1 + CCl → CC(=O)OC1=CC(c2ccc(C)cc2)C1 + ClCl
Broken: C-Cl in CC(=O)OC1=CC(c2ccc(Cl)cc2)C1 97.3, C-Cl in CCl 83.6
Formed: C-C in CC(=O)OC1=CC(c2ccc(C)cc2)C1 103.3, Cl-Cl in ClCl 57.8
ΔH = 180.9 - 161.1 = 19.8 kcal/mol

CC(=O)OC1=CC(c2ccco2)C1 + C → COC(C)=O + C1=CC(c2ccco2)C1
Broken: O-C in CC(=O)OC1=CC(c2ccco2)C1 103.8, C-H in C 104.7
Formed: O-C in COC(C)=O 87.2, C-H in C1=CC(c2ccco2)C1 111.8
ΔH = 208.5 - 199.0 = 9.5 kcal/mol